Geometry of CO[C@@](O)(F)C[Si](C)(C)C, C6H15FO2Si (computed, isolated molecules, Å, at the energy minimum):

Rotational constants (GHz): 1.611, 0.755, 0.681

25
C6H15FO2Si
C 1.130 -0.589 -2.556
O 0.196 0.409 -2.164
C -0.988 -0.058 -1.618
O -1.813 1.020 -1.459
F -1.559 -0.913 -2.564
C -0.864 -0.801 -0.312
Si -0.007 0.090 1.119
C -0.822 1.723 1.487
C -0.178 -1.052 2.590
C 1.806 0.355 0.756
H 1.476 -1.166 -1.699
H 0.697 -1.255 -3.299
H 1.971 -0.055 -2.985
H -1.757 1.535 -2.271
H -0.358 -1.751 -0.497
H -1.880 -1.054 0.001
H -0.375 2.175 2.374
H -1.890 1.602 1.670
H -0.707 2.415 0.653
H -1.226 -1.215 2.843
H 0.314 -0.630 3.468
H 0.274 -2.025 2.393
H 2.288 0.841 1.606
H 1.945 0.988 -0.119
H 2.326 -0.589 0.582